**Computed reaction enthalpies from bond strengths (isolated molecules, 298.15 K, bond dissociation enthalpies in kJ/mol, ±2 kJ/mol)**

O=[N+]([O-])C=CCc1cccs1 + hydrogen ([H][H]) -> C=C[N+](=O)[O-] + 2-methylthiophene (Cc1cccs1); broken C-C in O=[N+]([O-])C=CCc1cccs1 375.3, H-H in hydrogen ([H][H]) 435.4; formed C-H in C=C[N+](=O)[O-] 476.5, C-H in 2-methylthiophene (Cc1cccs1) 364.0; ΔH 810.7 - 840.5 = -29.8 kJ/mol